Bond dissociation enthalpy by substituent (calculated, isolated molecules, 298.15 K, ±2 kJ/mol)

substituent: molecule, product, bond dissociation enthalpy (kJ/mol)
4-(trifluoromethyl)phenyl: FC(F)(F)c1ccc(-c2cccc(CCl)c2)cc1, FC(F)(F)c1ccc(-c2[c]c(CCl)ccc2)cc1 + [H], 473
benzyl: ClCc1cccc(Cc2ccccc2)c1, ClCc1[c]c(Cc2ccccc2)ccc1 + [H], 473
mercapto: Sc1cccc(CCl)c1, Sc1[c]c(CCl)ccc1 + [H], 474
hydroxy: Oc1cccc(CCl)c1, Oc1[c]c(CCl)ccc1 + [H], 476
phosphonooxy: O=P(O)(O)Oc1cccc(CCl)c1, O=P(O)(O)Oc1[c]c(CCl)ccc1 + [H], 481